Calculated conformers of C[C@@H](CN)CO (isolated molecules, atoms numbered as in the SMILES, hydrogens last, ±0.1 kcal/mol)

| conformer | shape | relative energy (kcal/mol) |
| --- | --- | --- |
| 1 | C1-C2-C3-N4 -177°; C2-C3-N4-H13 71°; C1-C2-C5-O6 171°; C2-C5-O6-H17 46°; hydrogen bond O6-H···N4 1.97 Å | 0.00 |
| 2 | C1-C2-C3-N4 63°; C2-C3-N4-H13 171°; C1-C2-C5-O6 -57°; C2-C5-O6-H17 -47°; hydrogen bond O6-H···N4 2.01 Å | 0.56 |
| 3 | C1-C2-C3-N4 164°; C2-C3-N4-H13 62°; C1-C2-C5-O6 -76°; C2-C5-O6-H17 -72°; hydrogen bond O6-H···N4 2.29 Å | 1.81 |
| 4 | C1-C2-C3-N4 79°; C2-C3-N4-H13 180°; C1-C2-C5-O6 -167°; C2-C5-O6-H17 70°; hydrogen bond O6-H···N4 2.28 Å | 2.10 |
| 5 | C1-C2-C3-N4 58°; C2-C3-N4-H13 164°; C1-C2-C5-O6 172°; C2-C5-O6-H17 170° | 3.30 |